Electron affinities of radicals (calculated, isolated molecules, 298.15 K, machine-learned potential, ±2 kJ/mol):

radical,anion,electron affinity (kJ/mol)
[NH]C(=O)c1ccc2nc(Br)[nH]c2c1,[NH-]C(=O)c1ccc2nc(Br)[nH]c2c1,309
NC(=O)c1ccc2c(c1)[N]C(Br)=N2,NC(=O)c1ccc2nc(Br)[n-]c2c1,369